# Reaction energies (computed, gas phase, 298.15 K, ±3 kJ/mol)

reaction	reaction enthalpy (kJ/mol)	ΔG (kJ/mol)
CCC(C)(C)[Si](C)(C)C + chlorine (ClCl) ⇌ CC(Cl)C(C)(C)[Si](C)(C)C + hydrogen chloride (Cl)	-133.3	-129.6
CCC(C)(C)[Si](C)(C)C + methane (C) ⇌ CC(C)[Si](C)(C)C + propane (CCC)	10.2	-1.7
NC(=O)c1cccc(C(=O)CC2CC2)c1 + chlorine (ClCl) ⇌ NC(=O)c1cc(Cl)cc(C(=O)CC2CC2)c1 + hydrogen chloride (Cl)	-119.4	-117.2
NC(=O)c1cccc(C(=O)CC2CC2)c1 + methylamine (CN) ⇌ CN=C(CC1CC1)c1cccc(C(N)=O)c1 + water (O)	3.3	11.0
CC#CP(C)C + methane (C) ⇌ dimethylphosphinoacetylene (C#CP(C)C) + ethane (CC)	31.9	33.0
CC#CP(C)C + chlorine (ClCl) ⇌ CP(C)C#CCCl + hydrogen chloride (Cl)	-101.2	-98.0
C=CC(OC(=O)CC(=C)C)C(F)F + water (O) ⇌ C=C(C)CC(=O)O + C=CC(O)C(F)F	4.8	-2.3
C=CC(OC(=O)CC(=C)C)C(F)F + 1,3-butadiene (C=CC=C) ⇌ C=C(C)CC(=O)OC(C(F)F)C1CC=CCC1	-169.2	-105.3